# Isomers (computed, gas phase, 298.15 K, from a machine-learned potential, ±0.4 kcal/mol)

## C9H13NSi

{"isomer": "Cc1ccc(C(=N)C[SiH3])cc1", "delta_h_relative_to_the_lowest_isomer_listed_kcal_per_mol": 0.0}
{"isomer": "C=C[SiH2]Cc1ccc(N)cc1", "delta_h_relative_to_the_lowest_isomer_listed_kcal_per_mol": 1.6}
{"isomer": "Nc1ccc(/C=C/C[SiH3])cc1", "delta_h_relative_to_the_lowest_isomer_listed_kcal_per_mol": 4.1}
{"isomer": "C/C([SiH3])=C\\c1ccc(N)cc1", "delta_h_relative_to_the_lowest_isomer_listed_kcal_per_mol": 5.0}
{"isomer": "N=C([SiH3])CCc1ccccc1", "delta_h_relative_to_the_lowest_isomer_listed_kcal_per_mol": 9.5}
{"isomer": "Cc1ccc(C/N=C/[SiH3])cc1", "delta_h_relative_to_the_lowest_isomer_listed_kcal_per_mol": 15.1}
{"isomer": "[SiH3]c1cccnc1C1CCC1", "delta_h_relative_to_the_lowest_isomer_listed_kcal_per_mol": 17.7}
{"isomer": "[SiH3][C@H]1CC[C@@H]1c1ccncc1", "delta_h_relative_to_the_lowest_isomer_listed_kcal_per_mol": 19.3}

## C15H20N2

{"isomer": "C(=N\\c1ccccn1)/[C@H]1CC[C@H]2CCC[C@H]2C1", "delta_h_relative_to_the_lowest_isomer_listed_kcal_per_mol": 0.0}
{"isomer": "C(=N/c1ccccn1)/[C@H]1CC[C@@H]2CCC[C@H]2C1", "delta_h_relative_to_the_lowest_isomer_listed_kcal_per_mol": 1.9}
{"isomer": "C(=N/c1ccccn1)/[C@H]1CC[C@@H]2CCC[C@@H]2C1", "delta_h_relative_to_the_lowest_isomer_listed_kcal_per_mol": 2.3}
{"isomer": "C(=N/c1ccccn1)/[C@H]1CC[C@H]2CCC[C@@H]2C1", "delta_h_relative_to_the_lowest_isomer_listed_kcal_per_mol": 4.0}